**Enthalpies of isomers (computed, gas phase, 298.15 K)**

**C12H17F3N4O2S (±0.014 eV)**

isomer,relative enthalpy (eV)
C[C@@H]1OC[C@@H]([C@@H](C)Nc2nc3c([nH]2)C[C@@H](OC(F)(F)F)N3)S1,0.000
C[C@@H]1OC[C@@H]([C@H](C)Nc2nc3c([nH]2)C[C@@H](OC(F)(F)F)N3)S1,0.019
C[C@@H]1OC[C@H]([C@@H](C)Nc2nc3c([nH]2)C[C@@H](OC(F)(F)F)N3)S1,0.035
C[C@@H]1OC[C@@H]([C@@H](C)Nc2nc3c([nH]2)C[C@H](OC(F)(F)F)N3)S1,0.044

**C7H7NO4 (±0.01 eV)**

isomer,relative enthalpy (eV)
O=C(O)/C=C/C=C/C=C/[N+](=O)[O-],0.000
O=C(O)/C=C/C=C\C=C\[N+](=O)[O-],0.081
O=C(O)/C=C/C=C/C=C\[N+](=O)[O-],0.095
O=C(O)/C=C/C=C\C=C/[N+](=O)[O-],0.179

**C10H11F2NS (±0.01 eV)**

isomer,relative enthalpy (eV)
C=C[C@@H](N/C=C/C(F)F)c1cccs1,0.000
C=C[C@@H](N/C=C\C(F)F)c1cccs1,0.089

**C13H18Cl2N2O2S (±0.013 eV)**

isomer,relative enthalpy (eV)
CN(c1cccc(S(N)(=O)=O)c1)[C@@]1(Cl)CCC[C@H](Cl)C1,0.000
CN(c1cccc(S(N)(=O)=O)c1)[C@@]1(Cl)CCC[C@@H](Cl)C1,0.028

**C16H13NO (±0.03 eV)**

isomer,relative enthalpy (eV)
CC(=O)c1cc2cccc(-c3ccccc3)c2[nH]1,0.000
c1cc(Cc2ccco2)cc(-c2ccncc2)c1,1.236
C#Cc1cccc(NC(=O)Cc2ccccc2)c1,1.729
C#Cc1cccc(C(=O)NCc2ccccc2)c1,1.826
N#Cc1ccc(-c2cccc(C[C@@H]3CO3)c2)cc1,1.847

**C13H13N5O (±0.04 eV)**

isomer,relative enthalpy (eV)
CC(=O)c1ccnc(/C=C(\NN)c2ccncn2)c1,0.000
CCc1ccccc1C#CCC(=O)Nc1nnn[nH]1,0.686
COc1cn(CCc2nnnc3ccccc23)cn1,0.781
CNc1ccc(N(C#Cc2cnn[nH]2)C(C)=O)cc1,1.391

**C11H17F2N5O2 (±0.04 eV)**

isomer,relative enthalpy (eV)
CN[C@@H]1CCc2nn[nH]c2N(C)[C@]1(C)C(F)(F)C(=O)O,0.000
OC[C@@]1(/C=N/c2cnno2)CCN(CCC(F)F)CN1,1.712

**C8H13ClO2 (±0.009 eV)**

isomer,relative enthalpy (eV)
C=C[C@@H](Cl)OC/C=C/COC,0.000
C=C[C@@H](Cl)OC/C=C\COC,0.058